**Electron affinities of radicals (computed, isolated molecules, 298.15 K, ±2 kJ/mol)**

radical                                  anion                                     electron affinity (kJ/mol)
[CH2]S(=O)(=O)c1cncc(F)c1                [CH2-]S(=O)(=O)c1cncc(F)c1                266.0
CS[CH]C(=O)NCC1CC1                       CS[CH-]C(=O)NCC1CC1                       172.3
CSCC(=O)[N]CC1CC1                        CSCC(=O)[N-]CC1CC1                        282.8
C=C[CH]C(=O)ON=CCl                       C=C[CH-]C(=O)ON=CCl                       204.7
[C]#CC(C=C)Sc1nncnc1NC(=O)C12CCNCC1CCO2  [C-]#CC(C=C)Sc1nncnc1NC(=O)C12CCNCC1CCO2  358.6
C#CC(C=C)Sc1nncnc1[N]C(=O)C12CCNCC1CCO2  C#CC(C=C)Sc1nncnc1[N-]C(=O)C12CCNCC1CCO2  360.0
C#CC(C=C)Sc1nncnc1NC(=O)C12CC[N]CC1CCO2  C#CC(C=C)Sc1nncnc1NC(=O)C12CC[N-]CC1CCO2  126.4